## Calculated bonds broken and formed (gas phase, 298.15 K, bond dissociation enthalpies in kJ/mol, from a machine-learned potential, ±2 kJ/mol)

CC(=O)c1nc[nH]n1 + chloromethane (CCl) → methane (C) + CC(=O)c1n[nH]c(Cl)n1; broken H-C in CC(=O)c1nc[nH]n1 495, C-Cl in chloromethane (CCl) 350; formed H-C in methane (C) 438, C-Cl in CC(=O)c1n[nH]c(Cl)n1 415; ΔH 845 - 853 = -8 kJ/mol

CC(=O)c1ncno1 + hydrogen chloride (Cl) → chloromethane (CCl) + O=Cc1ncno1; broken C-C in CC(=O)c1ncno1 377, Cl-H in hydrogen chloride (Cl) 431; formed C-Cl in chloromethane (CCl) 350, C-H in O=Cc1ncno1 392; ΔH 808 - 742 = 66 kJ/mol